Conformers, calculated (isolated molecules, atoms numbered as in the SMILES, hydrogens last, from a machine-learned potential, ±0.004 eV)

**CP(C)[C@H]1C(=O)N[C@@H]1Br**

conformer	shape	ΔE (eV)
1	C1-P2-C4-C5 176°	0.000
2	C1-P2-C4-C5 -156°	0.034

**CP(C)[C@H]1C(=O)N[C@H]1C(F)(F)F**

conformer	shape	ΔE (eV)
1	C1-P2-C4-C5 -20°; N7-C8-C9-F10 -65°	0.000
2	C1-P2-C4-C5 169°; N7-C8-C9-F10 170°	0.034
3	C1-P2-C4-C5 -149°; N7-C8-C9-F10 178°	0.194

**CP(C)[C@H]1C(=O)N[C@@H]1C(F)(F)F**

conformer	shape	ΔE (eV)
1	C1-P2-C4-C5 67°; N7-C8-C9-F10 -54°	0.000
2	C1-P2-C4-C5 177°; N7-C8-C9-F10 -54°	0.019
3	C1-P2-C4-C5 -52°; N7-C8-C9-F10 -175°	0.067